# Calculated tautomers (gas phase, 298.15 K, from a machine-learned potential, ±0.5 kcal/mol)

tautomer A: tautomer B | ΔH (A to B) (kcal/mol) | ΔG (A to B) (kcal/mol)
N=C(O)c1cccc(OCF)c1: NC(=O)c1cccc(OCF)c1 | -11.5 | -11.8